Geometry (calculated, gas phase, Å, at the energy minimum)

CN1C[C@](/N=C/c2ccc(O)[nH]2)(NN)[C@H](S)c2nscc21, C12H16N6OS2

Rotational constants (GHz): 0.555, 0.129, 0.122

37
CN1C[C@](/N=C/c2ccc(O)[nH]2)(NN)[C@H](S)c2nscc21 C12H16N6OS2
C -0.098 0.520 3.966
N 0.156 -0.260 2.772
C 0.074 0.497 1.530
C 0.084 -0.450 0.321
N -0.046 0.413 -0.842
C -0.864 0.081 -1.766
C -1.004 0.899 -2.939
C -1.798 0.760 -4.058
C -1.532 1.857 -4.921
C -0.579 2.620 -4.282
O 0.050 3.769 -4.617
N -0.263 2.050 -3.100
N -0.928 -1.491 0.414
N -2.156 -1.002 0.945
C 1.468 -1.125 0.254
S 1.449 -2.499 -0.946
C 1.911 -1.554 1.626
N 2.948 -2.346 1.798
S 3.221 -2.561 3.401
C 1.939 -1.568 3.923
C 1.282 -1.078 2.820
H -1.010 1.095 3.822
H -0.244 -0.143 4.818
H 0.724 1.209 4.197
H 0.900 1.211 1.423
H -0.864 1.047 1.518
H -1.471 -0.821 -1.711
H -2.489 -0.045 -4.233
H -1.974 2.063 -5.880
H -0.260 4.041 -5.483
H 0.405 2.385 -2.427
H -0.569 -2.272 0.951
H -2.896 -1.583 0.579
H -2.154 -1.081 1.957
H 2.156 -0.368 -0.121
H 2.706 -2.870 -0.674
H 1.728 -1.399 4.965

CN1C[C@](/N=C/c2ccc(O)[nH]2)(NN)[C@@H](S)c2nscc21, C12H16N6OS2

Rotational constants (GHz): 0.594, 0.131, 0.123

37
CN1C[C@](/N=C/c2ccc(O)[nH]2)(NN)[C@@H](S)c2nscc21 C12H16N6OS2
C 2.613 -2.705 1.421
N 1.752 -2.158 0.392
C 1.133 -0.885 0.726
C 0.085 -0.502 -0.328
N -0.508 0.736 0.152
C -1.764 0.923 -0.011
C -2.372 2.153 0.406
C -3.681 2.586 0.362
C -3.726 3.898 0.898
C -2.428 4.211 1.246
O -1.869 5.311 1.793
N -1.620 3.170 0.957
N -0.897 -1.548 -0.606
N -1.376 -2.302 0.496
C 0.792 -0.238 -1.670
S 1.623 1.393 -1.630
C 1.779 -1.331 -1.932
N 2.284 -1.518 -3.134
S 3.384 -2.734 -3.084
C 3.206 -3.053 -1.420
C 2.260 -2.201 -0.903
H 2.825 -3.751 1.209
H 3.562 -2.162 1.501
H 2.097 -2.652 2.378
H 0.647 -0.978 1.697
H 1.859 -0.067 0.795
H -2.408 0.176 -0.477
H -4.512 2.015 -0.015
H -4.586 4.533 1.017
H -2.553 5.971 1.915
H -0.623 3.128 1.077
H -0.539 -2.207 -1.283
H -0.613 -2.580 1.104
H -2.013 -1.720 1.023
H 0.035 -0.214 -2.455
H 2.383 1.125 -2.700
H 3.770 -3.822 -0.919

CN1C[C@](/N=C\c2ccc(O)[nH]2)(NN)[C@H](S)c2nscc21, C12H16N6OS2

Rotational constants (GHz): 0.450, 0.181, 0.166

37
CN1C[C@](/N=C\c2ccc(O)[nH]2)(NN)[C@H](S)c2nscc21 C12H16N6OS2
C -0.516 -1.107 -4.038
N -0.614 -0.701 -2.658
C 0.465 -1.119 -1.791
C 0.421 -0.415 -0.424
N 0.455 1.010 -0.674
C 0.554 1.893 0.257
C 0.722 1.862 1.687
C 0.655 2.971 2.521
C 0.845 2.539 3.849
C 1.034 1.170 3.776
O 1.288 0.242 4.720
N 0.948 0.762 2.498
N 1.557 -0.887 0.400
N 2.840 -0.383 0.029
C -0.900 -0.762 0.300
S -0.803 -2.439 1.054
C -2.041 -0.698 -0.663
N -3.283 -0.665 -0.226
S -4.312 -0.679 -1.504
C -3.096 -0.739 -2.697
C -1.866 -0.729 -2.080
H -1.180 -0.498 -4.650
H 0.502 -0.944 -4.383
H -0.776 -2.164 -4.187
H 0.456 -2.206 -1.620
H 1.401 -0.854 -2.284
H 0.499 2.920 -0.100
H 0.469 3.978 2.189
H 0.843 3.135 4.745
H 1.335 0.679 5.572
H 1.167 -0.159 2.114
H 1.614 -1.896 0.327
H 2.962 0.501 0.508
H 2.868 -0.172 -0.964
H -1.061 -0.051 1.107
H -2.127 -2.632 1.042
H -3.324 -0.764 -3.749

CN1C[C@](/N=C\c2ccc(O)[nH]2)(NN)[C@@H](S)c2nscc21, C12H16N6OS2

Rotational constants (GHz): 0.507, 0.170, 0.148

37
CN1C[C@](/N=C\c2ccc(O)[nH]2)(NN)[C@@H](S)c2nscc21 C12H16N6OS2
C 0.705 -2.671 1.534
N 0.241 -1.300 1.531
C -0.634 -0.949 0.421
C -0.860 0.568 0.379
N -1.665 0.923 -0.769
C -1.265 0.849 -1.990
C -0.034 0.509 -2.654
C 0.116 0.350 -4.025
C 1.456 -0.003 -4.284
C 2.083 -0.032 -3.050
O 3.358 -0.282 -2.690
N 1.198 0.255 -2.079
N 0.471 1.212 0.364
N 0.491 2.628 0.217
C -1.640 0.987 1.653
S -3.376 0.424 1.666
C -0.979 0.382 2.853
N -1.190 0.852 4.066
S -0.413 -0.091 5.159
C 0.243 -1.173 4.017
C -0.145 -0.776 2.759
H 1.551 -2.773 2.210
H -0.078 -3.375 1.840
H 1.040 -2.930 0.532
H -1.612 -1.438 0.487
H -0.148 -1.263 -0.501
H -2.035 1.098 -2.720
H -0.674 0.462 -4.748
H 1.913 -0.212 -5.236
H 3.880 -0.411 -3.485
H 1.367 0.466 -1.091
H 0.964 0.985 1.219
H -0.262 3.063 0.741
H 0.319 2.830 -0.760
H -1.648 2.072 1.744
H -3.598 0.772 0.391
H 0.862 -2.007 4.302

CP(C)[C@H](O)/C=C/C(=O)C1CCC1, C10H17O2P

Rotational constants (GHz): 1.416, 0.292, 0.286

30
CP(C)[C@H](O)/C=C/C(=O)C1CCC1 C10H17O2P
C -1.553 -0.302 -2.498
P -0.228 0.350 -3.582
C -0.587 2.149 -3.524
C 1.254 0.257 -2.433
O 1.727 -1.081 -2.407
C 0.960 0.705 -1.054
C 0.928 -0.083 0.024
C 0.577 0.477 1.354
O 0.235 1.636 1.502
C 0.621 -0.494 2.499
C 0.185 -0.019 3.893
C -0.569 -1.356 4.071
C -0.531 -1.542 2.538
H -2.482 -0.339 -3.065
H -1.699 0.302 -1.603
H -1.295 -1.318 -2.201
H 0.249 2.704 -3.950
H -1.463 2.346 -4.140
H -0.783 2.507 -2.514
H 2.003 0.930 -2.870
H 1.750 -1.398 -3.314
H 0.727 1.756 -0.920
H 1.170 -1.135 -0.050
H 1.588 -1.001 2.512
H 0.966 0.225 4.608
H -0.493 0.827 3.799
H 0.049 -2.100 4.571
H -1.546 -1.327 4.546
H -1.428 -1.144 2.064
H -0.326 -2.534 2.143

CP(C)[C@H](O)/C=C\C(=O)C1CCC1, C10H17O2P

Rotational constants (GHz): 1.868, 0.307, 0.298

30
CP(C)[C@H](O)/C=C\C(=O)C1CCC1 C10H17O2P
C 4.512 0.433 -0.641
P 2.985 0.426 -1.656
C 2.406 -1.282 -1.322
C 1.884 1.361 -0.437
O 1.918 0.900 0.883
C 0.545 1.493 -1.081
C -0.630 0.875 -0.857
C -0.961 -0.184 0.119
O -0.138 -0.781 0.800
C -2.425 -0.489 0.240
C -2.891 -1.507 1.292
C -4.063 -0.560 1.631
C -3.282 0.593 0.963
H 4.947 1.432 -0.642
H 4.299 0.132 0.384
H 5.234 -0.251 -1.085
H 2.403 -1.512 -0.256
H 3.070 -1.977 -1.834
H 1.402 -1.420 -1.720
H 2.326 2.363 -0.425
H 1.295 0.156 0.955
H 0.550 2.206 -1.900
H -1.465 1.177 -1.478
H -2.838 -0.694 -0.750
H -3.128 -2.510 0.947
H -2.164 -1.568 2.099
H -4.957 -0.810 1.063
H -4.328 -0.440 2.678
H -2.678 1.140 1.686
H -3.830 1.298 0.343